**Calculated bond dissociation enthalpies (isolated molecules, 298.15 K, machine-learned potential, ±0.5 kcal/mol)**

CCC(=O)c1cccc(CN)c1

bond,radicals formed,bond dissociation enthalpy (kcal/mol)
C-H,CCC(=O)c1cc[c]c(CN)c1 + [H],112.6
C-H,CCC(=O)c1c[c]cc(CN)c1 + [H],112.5
C-H,CCC(=O)c1[c]ccc(CN)c1 + [H],111.9
C-H,CCC(=O)c1[c]c(CN)ccc1 + [H],111.8
C-H,[CH2]CC(=O)c1cccc(CN)c1 + [H],101.7
N-H,CCC(=O)c1cccc(C[NH])c1 + [H],100.0
C-C,CC[C]=O + NCc1c[c]ccc1,98.1
C-C,CCC(=O)c1c[c]ccc1 + [CH2]N,95.5
C-H,C[CH]C(=O)c1cccc(CN)c1 + [H],91.6
C-C,[CH3] + [CH2]C(=O)c1cccc(CN)c1,84.8
C-C,[CH2]C + NCc1cccc([C]=O)c1,84.0
C-H,CCC(=O)c1cccc([CH]N)c1 + [H],80.3
C-N,[CH2]c1cccc(C(=O)CC)c1 + [NH2],73.6

OCN1CCC(Cl)C1

bond,radicals formed,bond dissociation enthalpy (kcal/mol)
O-H,[O]CN1CCC(Cl)C1 + [H],105.1
C-H,OCN1C[CH]C(Cl)C1 + [H],97.6
C-H,OCN1CC[C](Cl)C1 + [H],95.6
C-H,O[CH]N1CCC(Cl)C1 + [H],93.7
C-H,OCN1[CH]CC(Cl)C1 + [H],90.1
C-O,[OH] + [CH2]N1CCC(Cl)C1,90.1
C-H,OCN1[CH]C(Cl)CC1 + [H],85.2
C-Cl,OCN1C[CH]CC1 + [Cl],82.5
C-N,[CH2]O + ClC1CC[N]C1,78.3

CP(C)C1(C)CC1

bond,radicals formed,bond dissociation enthalpy (kcal/mol)
C-H,CP(C)C1(C)[CH]C1 + [H],108.7
C-H,[CH2]C1(P(C)C)CC1 + [H],98.7
C-H,[CH2]P(C)C1(C)CC1 + [H],97.0
C-C,CP(C)[C]1CC1 + [CH3],90.8
C-P,C[P]C + C[C]1CC1,80.0
C-P,[CH3] + C[P]C1(C)CC1,74.6